Electron affinities of radicals (computed, gas phase, 298.15 K, from a machine-learned potential, ±1.9 kJ/mol):

radical	anion	electron affinity (kJ/mol)
Cc1cc2ccc([NH])cc2o1	Cc1cc2ccc([NH-])cc2o1	152
[CH2]C(=O)NCC1CO1	[CH2-]C(=O)NCC1CO1	166
CC(=O)[N]CC1CO1	CC(=O)[N-]CC1CO1	279